Computed reaction enthalpies from bond strengths (isolated molecules, 298.15 K, bond dissociation enthalpies in kcal/mol, machine-learned potential, ±0.7 kcal/mol):

CC(c1nccc(CN)c1CNC#N)C(F)Br + methane, C → CC(C)c1nccc(CN)c1CNC#N + FCBr: ΔH 8.4 kcal/mol
  broken: C-C in CC(c1nccc(CN)c1CNC#N)C(F)Br 79.9, C-H in methane, C 104.7
  formed: C-C in CC(C)c1nccc(CN)c1CNC#N 76.6, C-H in FCBr 99.6

CC(c1ncon1)C1CCCc2ccccc21 + chlorine, ClCl → hydrogen chloride, Cl + CC(c1ncon1)C1(Cl)CCCc2ccccc21: ΔH -31.6 kcal/mol
  broken: H-C in CC(c1ncon1)C1CCCc2ccccc21 85.5, Cl-Cl in chlorine, ClCl 57.8
  formed: H-Cl in hydrogen chloride, Cl 103.0, C-Cl in CC(c1ncon1)C1(Cl)CCCc2ccccc21 71.9